Computed effects of one substituent (gas phase, 298.15 K, from a machine-learned potential, ±0.5 kcal/mol)

Bond dissociation enthalpy:

substituent,molecule,product,bond dissociation enthalpy (kcal/mol)
vinyl,C=CCC(=O)CC=O,C=CCC(=O)[CH]C=O + [H],89.4
azidocarbonyl,[N-]=[N+]=NC(=O)CC(=O)CC=O,[N-]=[N+]=NC(=O)CC(=O)[CH]C=O + [H],90.3
amino,NCC(=O)CC=O,NCC(=O)[CH]C=O + [H],90.4
isopropyl,CC(C)CC(=O)CC=O,CC(C)CC(=O)[CH]C=O + [H],89.5
H,CC(=O)CC=O,CC(=O)[CH]C=O + [H],89.5
dimethylamino,CN(C)CC(=O)CC=O,CN(C)CC(=O)[CH]C=O + [H],90.6
cyano,N#CCC(=O)CC=O,N#CCC(=O)[CH]C=O + [H],91.6
methoxy,COCC(=O)CC=O,COCC(=O)[CH]C=O + [H],92.1

substituent,molecule,product,bond dissociation enthalpy (kcal/mol)
methyl,Cc1cccc(C(=O)O)c1,Cc1[c]c(C(=O)O)ccc1 + [H],113.7
methylthio,CSc1cccc(C(=O)O)c1,CSc1[c]c(C(=O)O)ccc1 + [H],113.4
chloromethyl,O=C(O)c1cccc(CCl)c1,O=C(O)c1[c]c(CCl)ccc1 + [H],114.3
H,O=C(O)c1ccccc1 (benzoic acid),O=C(O)c1[c]cccc1 + [H],113.8
isopropyl,CC(C)c1cccc(C(=O)O)c1,CC(C)c1[c]c(C(=O)O)ccc1 + [H],113.2
phenyl,O=C(O)c1cccc(-c2ccccc2)c1,O=C(O)c1[c]c(-c2ccccc2)ccc1 + [H],113.7
vinyl,C=Cc1cccc(C(=O)O)c1,C=Cc1[c]c(C(=O)O)ccc1 + [H],113.3
cyclopropyl,O=C(O)c1cccc(C2CC2)c1,O=C(O)c1[c]c(C2CC2)ccc1 + [H],113.3

Proton affinity:

substituent,molecule,product,proton affinity (kcal/mol)
carbamoyl,NC(=O)N1CCN(C(F)(F)F)CC1,NC(=O)N1CC[NH+](C(F)(F)F)CC1,207.1
tert-butyl,CC(C)(C)N1CCN(C(F)(F)F)CC1,CC(C)(C)N1CC[NH+](C(F)(F)F)CC1,209.5
methyl,CN1CCN(C(F)(F)F)CC1,CN1CC[NH+](C(F)(F)F)CC1,206.6
methoxycarbonyl,COC(=O)N1CCN(C(F)(F)F)CC1,COC(=O)N1CC[NH+](C(F)(F)F)CC1,202.7
chloro,FC(F)(F)N1CCN(Cl)CC1,FC(F)(F)[NH+]1CCN(Cl)CC1,199.7
bromo,FC(F)(F)N1CCN(Br)CC1,FC(F)(F)[NH+]1CCN(Br)CC1,201.7
isopropyl,CC(C)N1CCN(C(F)(F)F)CC1,CC(C)N1CC[NH+](C(F)(F)F)CC1,208.7
fluoro,FN1CCN(C(F)(F)F)CC1,FN1CC[NH+](C(F)(F)F)CC1,198.7